Enthalpies of homolysis of CC(=O)NN1CC(C#N)CC1=O (calculated, gas phase, 298.15 K, from a machine-learned potential, ±2 kJ/mol)

bond	radicals formed	enthalpy of homolysis (kJ/mol)
C-C	methyl radical, [CH3] + N#CC1CC(=O)N(N[C]=O)C1	380.8
C-N	acetyl radical, C[C]=O + N#CC1CC(=O)N([NH])C1	318.1
N-N	CC([NH])=O + N#CC1C[N]C(=O)C1	345.0
C-C	CC(=O)NN1C[CH]CC1=O + [C]#N	488.2
C-H	[CH2]C(=O)NN1CC(C#N)CC1=O + hydrogen atom, [H]	413.3
N-H	CC(=O)[N]N1CC(C#N)CC1=O + hydrogen atom, [H]	388.1
C-H	CC(=O)NN1[CH]C(C#N)CC1=O + hydrogen atom, [H]	402.1
C-H	CC(=O)NN1C[C](C#N)CC1=O + hydrogen atom, [H]	377.2
C-H	CC(=O)NN1CC(C#N)[CH]C1=O + hydrogen atom, [H]	408.5